## Giraffe cut from lithium fluoride, Li26F26, computed

Root-mean-square spreads of the atoms along three axes (Å): as cut 5.3 × 2.9 × 1.2, relaxed 5.5 × 2.1 × 1.2

Energy released: 18.6 eV, ±2%

## Letter cut from gold, Au22

Root-mean-square spreads of the atoms along three axes (Å): as cut 4.3 × 1.9 × 1.0, relaxed 2.7 × 1.8 × 1.4

Energy released: 10.6 eV, error not measured

As cut (Å):
Au (-0.01, 0.03, 0.02); Au (-0.00, -0.00, 4.05); Au (0.02, 0.03, 8.11); Au (0.01, 0.03, 12.12); Au (0.00, 2.03, 2.03); Au (0.01, 2.04, 6.07); Au (0.00, 2.03, 10.11); Au (0.01, 2.04, 14.11); Au (2.02, 0.00, 2.05); Au (2.04, 0.04, 6.08); Au (2.04, 0.01, 10.11); Au (2.01, 0.02, 14.15); Au (2.06, 2.01, 0.01); Au (2.02, 2.01, 4.08); Au (2.02, 2.02, 8.04); Au (2.03, 2.01, 12.10); Au (4.01, -0.00, 8.08); Au (4.07, -0.03, 12.12); Au (4.07, 2.02, 6.06); Au (4.06, 1.99, 14.15); Au (6.08, 0.00, 6.07); Au (6.02, 2.01, 8.10)

Relaxed (Å):
Au 0.14 1.27 2.77
Au -0.27 0.16 5.20
Au -0.36 -0.32 7.84
Au -0.18 -0.48 10.54
Au 0.65 2.86 4.94
Au -0.99 2.20 6.92
Au -0.09 2.02 9.40
Au 0.98 1.62 11.84
Au 2.31 0.59 4.20
Au 1.92 -0.91 6.43
Au 1.83 -1.45 9.05
Au 2.34 -0.74 11.59
Au 2.35 2.99 2.85
Au 3.37 2.97 5.35
Au 1.57 3.05 7.48
Au 2.54 2.72 9.95
Au 4.18 -1.50 7.82
Au 4.07 0.34 9.79
Au 4.30 0.43 5.92
Au 3.69 1.58 12.15
Au 6.06 0.52 7.94
Au 4.16 2.42 7.86